Reaction energies, computed (isolated molecules, 298.15 K, ±0.03 eV)

reaction: type | ΔH (eV) | ΔG (eV) | log10 K
- Nc1cncc(Cl)c1 + ClCl (chlorine) → Nc1cnc(Cl)c(Cl)c1 + Cl (hydrogen chloride): chlorination of the aromatic ring | -1.230 | -1.206 | 20.4
- Nc1cncc(Cl)c1 + O[N+](=O)[O-] (nitric acid) → Nc1cc(Cl)cnc1[N+](=O)[O-] + O (water): nitration of the aromatic ring with nitric acid | -1.306 | -1.243 | 21.0
- Nc1cncc(Cl)c1 + ClCl (chlorine) → Nc1cc(Cl)cnc1Cl + Cl (hydrogen chloride): chlorination of the aromatic ring | -1.381 | -1.351 | 22.8
- Nc1cncc(Cl)c1 + O[N+](=O)[O-] (nitric acid) → Nc1cncc(Cl)c1[N+](=O)[O-] + O (water): nitration of the aromatic ring with nitric acid | -1.015 | -0.942 | 15.9